Relaxed molecules: calculated positions (Å); atoms in the order of the SMILES, hydrogens last

# C[S@](=O)C1=C[C@H](c2ccc(N)cc2)C1

27
C[S@](=O)C1=C[C@H](c2ccc(N)cc2)C1
C 4.083 -0.361 0.560
S 3.397 -1.489 1.784
O 3.470 -2.854 1.217
C 1.732 -0.949 1.600
C 0.637 -1.650 1.279
C -0.294 -0.466 1.470
C -1.077 0.014 0.285
C -2.321 0.619 0.449
C -3.039 1.104 -0.636
C -2.527 0.993 -1.929
N -3.215 1.531 -3.019
C -1.282 0.384 -2.103
C -0.573 -0.097 -1.011
C 1.000 0.357 1.839
H 5.150 -0.560 0.512
H 3.905 0.664 0.881
H 3.611 -0.563 -0.399
H 0.479 -2.681 0.998
H -0.954 -0.578 2.331
H -2.742 0.710 1.443
H -4.003 1.572 -0.482
H -4.212 1.595 -2.887
H -2.992 1.100 -3.900
H -0.871 0.287 -3.100
H 0.384 -0.578 -1.173
H 1.223 1.152 1.130
H 1.032 0.743 2.858

Bonds of each atom but hydrogen, with their lengths:
C1: S2 1.800, H15 1.086, H16 1.089, H17 1.088
S2: C1 1.800, O3 1.480, C4 1.760
O3: S2 1.480
C4: S2 1.760, C5 1.339, C14 1.516
C5: C4 1.339, C6 1.518, H18 1.080
C6: C5 1.518, C7 1.499, C14 1.577, H19 1.091
C7: C6 1.499, C8 1.393, C13 1.395
C8: C7 1.393, C9 1.389, H20 1.083
C9: C8 1.389, C10 1.395, H21 1.083
C10: C9 1.395, N11 1.397, C12 1.397
N11: C10 1.397, H22 1.008, H23 1.006
C12: C10 1.397, C13 1.388, H24 1.083
C13: C7 1.395, C12 1.388, H25 1.083
C14: C4 1.516, C6 1.577, H26 1.088, H27 1.090

Double bonds: S2=O3, C4=C5
Aromatic bonds: C7:C8, C7:C13, C8:C9, C9:C10, C10:C12, C12:C13

C6 [C@H]: H19, C7, C14 anticlockwise seen from C5

# Nc1ccc(/C(O)=C/C(=O)CB(O)O)cc1

28
Nc1ccc(/C(O)=C/C(=O)CB(O)O)cc1
N -1.706 -5.188 -0.749
C -1.295 -3.864 -0.737
C -0.973 -3.230 0.469
C -0.509 -1.927 0.475
C -0.350 -1.214 -0.718
C 0.144 0.165 -0.740
O 0.079 0.752 -1.924
C 0.648 0.832 0.351
C 1.107 2.180 0.242
O 1.075 2.802 -0.849
C 1.640 2.883 1.455
B 1.067 4.354 1.633
O 0.692 5.112 0.575
O 0.991 4.858 2.895
C -0.677 -1.851 -1.918
C -1.138 -3.155 -1.931
H -2.232 -5.470 -1.558
H -2.107 -5.524 0.109
H -1.092 -3.765 1.402
H -0.286 -1.462 1.423
H 0.450 1.668 -1.794
H 0.717 0.337 1.305
H 1.511 2.286 2.356
H 2.718 3.001 1.299
H 0.794 4.600 -0.241
H 0.669 5.762 2.889
H -0.563 -1.310 -2.846
H -1.379 -3.633 -2.871

Bonds of each atom but hydrogen, with their lengths:
N1: C2 1.386, H17 1.005, H18 1.005
C2: N1 1.386, C3 1.400, C16 1.397
C3: C2 1.400, C4 1.383, H19 1.082
C4: C3 1.383, C5 1.399, H20 1.079
C5: C4 1.399, C6 1.465, C15 1.397
C6: C5 1.465, O7 1.323, C8 1.374
O7: C6 1.323, H21 0.997
C8: C6 1.374, C9 1.428, H22 1.077
C9: C8 1.428, O10 1.256, C11 1.500
O10: C9 1.256
C11: C9 1.500, B12 1.589, H23 1.089, H24 1.096
B12: C11 1.589, O13 1.354, O14 1.361
O13: B12 1.354, H25 0.969
O14: B12 1.361, H26 0.960
C15: C5 1.397, C16 1.383, H27 1.080
C16: C2 1.397, C15 1.383, H28 1.082

Double bonds: C6=C8, C9=O10
Aromatic bonds: C2:C3, C2:C16, C3:C4, C4:C5, C5:C15, C15:C16

C6=C8 Z: O7 and C9 on the same side

# CS[C@H]1C(=O)NC(=O)[C@H]1B(O)O

20
CS[C@H]1C(=O)NC(=O)[C@H]1B(O)O
C 2.389 0.108 -1.526
S 1.107 1.191 -0.868
C 0.680 0.277 0.651
C 0.420 1.329 1.724
O 1.217 1.977 2.346
N -0.962 1.438 1.835
C -1.655 0.476 1.136
O -2.862 0.428 1.034
C -0.645 -0.495 0.564
B -1.096 -1.151 -0.814
O -0.173 -1.876 -1.505
O -2.373 -1.086 -1.249
H 3.236 0.074 -0.846
H 1.990 -0.884 -1.707
H 2.707 0.552 -2.466
H 1.538 -0.329 0.931
H -1.413 2.148 2.389
H -0.616 -1.317 1.293
H -0.561 -2.270 -2.291
H -2.927 -0.589 -0.631

Bonds of each atom but hydrogen, with their lengths:
C1: S2 1.803, H13 1.087, H14 1.084, H15 1.087
S2: C1 1.803, C3 1.823
C3: S2 1.823, C4 1.525, C9 1.536, H16 1.087
C4: C3 1.525, O5 1.201, N6 1.391
O5: C4 1.201
N6: C4 1.391, C7 1.376, H17 1.007
C7: N6 1.376, O8 1.212, C9 1.513
O8: C7 1.212
C9: C3 1.536, C7 1.513, B10 1.591, H18 1.099
B10: C9 1.591, O11 1.362, O12 1.351
O11: B10 1.362, H19 0.961
O12: B10 1.351, H20 0.967

Double bonds: C4=O5, C7=O8

# COCC(=O)OC(=O)CC1CCC1

27
COCC(=O)OC(=O)CC1CCC1
C -0.117 -1.656 -2.284
O 1.094 -1.181 -1.730
C 1.769 -0.326 -2.615
C 2.712 0.580 -1.853
O 3.728 1.007 -2.303
O 2.371 0.837 -0.543
C 1.045 1.049 -0.241
O 0.269 1.495 -1.036
C 0.770 0.722 1.194
C -0.689 0.865 1.551
C -1.146 0.410 2.953
C -2.448 -0.111 2.303
C -1.701 -0.136 0.951
H 0.062 -2.199 -3.216
H -0.801 -0.825 -2.474
H -0.557 -2.331 -1.557
H 1.070 0.316 -3.159
H 2.375 -0.882 -3.334
H 1.119 -0.299 1.366
H 1.403 1.370 1.805
H -1.026 1.884 1.356
H -1.222 1.161 3.738
H -0.531 -0.418 3.308
H -3.223 0.653 2.308
H -2.865 -1.044 2.675
H -2.237 0.164 0.053
H -1.225 -1.103 0.782

Bonds of each atom but hydrogen, with their lengths:
C1: O2 1.414, H14 1.093, H15 1.093, H16 1.085
O2: C1 1.414, C3 1.404
C3: O2 1.404, C4 1.514, H17 1.094, H18 1.092
C4: C3 1.514, O5 1.190, O6 1.378
O5: C4 1.190
O6: C4 1.378, C7 1.376
C7: O6 1.376, O8 1.197, C9 1.497
O8: C7 1.197
C9: C7 1.497, C10 1.509, H19 1.093, H20 1.093
C10: C9 1.509, C11 1.543, C13 1.545, H21 1.091
C11: C10 1.543, C12 1.546, H22 1.089, H23 1.091
C12: C11 1.546, C13 1.545, H24 1.088, H25 1.088
C13: C10 1.545, C12 1.545, H26 1.088, H27 1.091

Double bonds: C4=O5, C7=O8

# CS(=O)(=O)C1CC1

15
CS(=O)(=O)C1CC1
C -1.346 -0.445 -1.582
S 0.039 0.521 -1.065
O -0.192 1.874 -1.475
O 1.231 -0.165 -1.476
C -0.043 0.449 0.681
C 1.269 0.493 1.413
C 0.483 -0.778 1.373
H -2.258 0.015 -1.213
H -1.330 -0.432 -2.669
H -1.232 -1.459 -1.211
H -0.891 0.980 1.091
H 1.286 1.068 2.326
H 2.159 0.537 0.805
H -0.041 -1.094 2.261
H 0.867 -1.564 0.741

Bonds of each atom but hydrogen, with their lengths:
C1: S2 1.766, H8 1.086, H9 1.087, H10 1.086
S2: C1 1.766, O3 1.433, O4 1.435, C5 1.749
O3: S2 1.433
O4: S2 1.435
C5: S2 1.749, C6 1.503, C7 1.504, H11 1.081
C6: C5 1.503, C7 1.495, H12 1.079, H13 1.079
C7: C5 1.504, C6 1.495, H14 1.078, H15 1.079

Double bonds: S2=O3, S2=O4

# C[S@](=O)/C=C\[C@@H](O)c1ccc([N+](=O)[O-])cc1

27
C[S@](=O)/C=C\[C@@H](O)c1ccc([N+](=O)[O-])cc1
C -1.281 -1.813 -3.784
S -2.102 -1.545 -2.208
O -2.091 -0.068 -1.969
C -0.890 -2.332 -1.167
C 0.230 -1.828 -0.639
C 0.910 -0.496 -0.835
O 0.557 0.192 -2.003
C 0.751 0.338 0.426
C -0.492 0.883 0.761
C -0.635 1.647 1.909
C 0.474 1.849 2.717
N 0.328 2.653 3.937
O 1.328 2.848 4.612
O -0.787 3.076 4.206
C 1.718 1.322 2.413
C 1.845 0.564 1.257
H -0.317 -1.309 -3.755
H -1.168 -2.884 -3.937
H -1.928 -1.387 -4.547
H -1.205 -3.330 -0.887
H 0.751 -2.476 0.061
H 1.975 -0.718 -0.937
H -0.407 0.357 -1.991
H -1.344 0.714 0.117
H -1.584 2.080 2.186
H 2.555 1.511 3.067
H 2.811 0.152 0.995

Bonds of each atom but hydrogen, with their lengths:
C1: S2 1.797, H17 1.088, H18 1.088, H19 1.087
S2: C1 1.797, O3 1.496, C4 1.781
O3: S2 1.496
C4: S2 1.781, C5 1.337, H20 1.083
C5: C4 1.337, C6 1.508, H21 1.087
C6: C5 1.508, O7 1.401, C8 1.520, H22 1.093
O7: C6 1.401, H23 0.978
C8: C6 1.520, C9 1.398, C16 1.392
C9: C8 1.398, C10 1.386, H24 1.081
C10: C9 1.386, C11 1.387, H25 1.079
C11: C10 1.387, N12 1.468, C15 1.385
N12: C11 1.468, O13 1.222, O14 1.223
O13: N12 1.222
O14: N12 1.223
C15: C11 1.385, C16 1.388, H26 1.079
C16: C8 1.392, C15 1.388, H27 1.082

Double bonds: S2=O3, C4=C5, N12=O13
Aromatic bonds: C8:C9, C8:C16, C9:C10, C10:C11, C11:C15, C15:C16

C6 [C@@H]: H22, O7, C8 clockwise seen from C5
C4=C5 Z: S2 and C6 on the same side

# CC(=O)C[C@H]1CC[C@H](C(F)F)C1

26
CC(=O)C[C@H]1CC[C@H](C(F)F)C1
C -3.759 -1.436 -0.539
C -2.642 -0.654 0.101
O -2.704 -0.280 1.252
C -1.441 -0.358 -0.773
C -0.242 0.170 -0.013
C 0.437 -0.848 0.901
C 1.754 -0.163 1.249
C 2.182 0.546 -0.053
C 2.757 1.905 0.227
F 3.848 1.798 1.035
F 3.183 2.493 -0.926
C 0.904 0.630 -0.920
H -3.443 -2.476 -0.647
H -4.646 -1.395 0.085
H -3.977 -1.060 -1.538
H -1.774 0.363 -1.528
H -1.179 -1.265 -1.328
H -0.571 1.006 0.609
H 0.627 -1.768 0.337
H -0.162 -1.099 1.773
H 1.576 0.579 2.032
H 2.520 -0.840 1.620
H 2.961 -0.016 -0.565
H 2.053 2.586 0.707
H 0.743 1.628 -1.328
H 0.995 -0.048 -1.771

Bonds of each atom but hydrogen, with their lengths:
C1: C2 1.506, H13 1.092, H14 1.085, H15 1.089
C2: C1 1.506, O3 1.212, C4 1.515
O3: C2 1.212
C4: C2 1.515, C5 1.515, H16 1.096, H17 1.095
C5: C4 1.515, C6 1.527, C12 1.532, H18 1.093
C6: C5 1.527, C7 1.525, H19 1.096, H20 1.087
C7: C6 1.525, C8 1.543, H21 1.093, H22 1.088
C8: C7 1.543, C9 1.502, C12 1.547, H23 1.088
C9: C8 1.502, F10 1.362, F11 1.363, H24 1.091
F10: C9 1.362
F11: C9 1.363
C12: C5 1.532, C8 1.547, H25 1.090, H26 1.092

Double bond: C2=O3

C8 [C@H]: H23, C9, C12 anticlockwise seen from C7

# Nc1ccc([C@H](O)CS)cc1

22
Nc1ccc([C@H](O)CS)cc1
N 2.182 -1.026 2.834
C 1.512 -0.557 1.701
C 0.830 0.659 1.727
C 0.119 1.096 0.615
C 0.062 0.333 -0.546
C -0.732 0.771 -1.757
O -1.156 2.114 -1.686
C -1.927 -0.154 -2.007
S -3.211 0.010 -0.737
C 0.751 -0.881 -0.568
C 1.465 -1.325 0.534
H 2.932 -1.665 2.632
H 2.485 -0.300 3.461
H 0.858 1.267 2.621
H -0.384 2.051 0.646
H -0.087 0.712 -2.637
H -1.947 2.123 -1.133
H -1.611 -1.192 -2.078
H -2.415 0.129 -2.939
H -2.456 -0.406 0.288
H 0.740 -1.489 -1.464
H 1.992 -2.269 0.494

Bonds of each atom but hydrogen, with their lengths:
N1: C2 1.397, H12 1.006, H13 1.006
C2: N1 1.397, C3 1.394, C11 1.398
C3: C2 1.394, C4 1.390, H14 1.082
C4: C3 1.390, C5 1.390, H15 1.080
C5: C4 1.390, C6 1.513, C10 1.396
C6: C5 1.513, O7 1.410, C8 1.532, H16 1.093
O7: C6 1.410, H17 0.965
C8: C6 1.532, S9 1.813, H18 1.087, H19 1.089
S9: C8 1.813, H20 1.339
C10: C5 1.396, C11 1.386, H21 1.083
C11: C2 1.398, C10 1.386, H22 1.082

Aromatic bonds: C2:C3, C2:C11, C3:C4, C4:C5, C5:C10, C10:C11

C6 [C@H]: H16, O7, C8 anticlockwise seen from C5